Conformers, calculated (isolated molecules, atoms numbered as in the SMILES, hydrogens last, machine-learned potential, ±0.1 kcal/mol)

**CC(C)(C)/C=C/OC(=O)[C@@H](CO)C(=O)Oc1nnno1**

| conformer | shape | relative energy (kcal/mol) |
| --- | --- | --- |
| 1 | C1-C2-C5-C6 -121°; C5-C6-O7-C8 -179°; C6-O7-C8-O9 -1°; O7-C8-C10-C11 -169°; C8-C10-C11-O12 -66°; hydrogen bond O12-H···O9 2.16 Å | 0.00 |
| 2 | C1-C2-C5-C6 123°; C5-C6-O7-C8 -175°; C6-O7-C8-O9 1°; O7-C8-C10-C11 83°; C8-C10-C11-O12 -178° | 0.44 |
| 3 | C1-C2-C5-C6 118°; C5-C6-O7-C8 171°; C6-O7-C8-O9 2°; O7-C8-C10-C11 63°; C8-C10-C11-O12 51°; hydrogen bond O12-H···O14 2.25 Å | 0.70 |
| 4 | C1-C2-C5-C6 120°; C5-C6-O7-C8 175°; C6-O7-C8-O9 -2°; O7-C8-C10-C11 49°; C8-C10-C11-O12 178° | 2.62 |
| 5 | C1-C2-C5-C6 -2°; C5-C6-O7-C8 49°; C6-O7-C8-O9 -4°; O7-C8-C10-C11 -169°; C8-C10-C11-O12 -66°; hydrogen bond O12-H···O9 2.14 Å | 3.14 |

**CC(C)(C)/C=C\OC(=O)[C@@H](CO)C(=O)Oc1nnno1**

| conformer | shape | relative energy (kcal/mol) |
| --- | --- | --- |
| 1 | C1-C2-C5-C6 123°; C5-C6-O7-C8 -161°; C6-O7-C8-O9 -2°; O7-C8-C10-C11 167°; C8-C10-C11-O12 68°; hydrogen bond O12-H···O9 2.20 Å | 0.00 |
| 2 | C1-C2-C5-C6 120°; C5-C6-O7-C8 -168°; C6-O7-C8-O9 -4°; O7-C8-C10-C11 172°; C8-C10-C11-O12 65°; hydrogen bond O12-H···O9 2.22 Å | 0.69 |
| 3 | C1-C2-C5-C6 -114°; C5-C6-O7-C8 -163°; C6-O7-C8-O9 -2°; O7-C8-C10-C11 176°; C8-C10-C11-O12 63°; hydrogen bond O12-H···O9 2.21 Å | 1.08 |
| 4 | C1-C2-C5-C6 112°; C5-C6-O7-C8 172°; C6-O7-C8-O9 0°; O7-C8-C10-C11 74°; C8-C10-C11-O12 -178° | 1.21 |
| 5 | C1-C2-C5-C6 128°; C5-C6-O7-C8 -163°; C6-O7-C8-O9 -2°; O7-C8-C10-C11 167°; C8-C10-C11-O12 68°; hydrogen bond O12-H···O9 2.20 Å | 1.45 |

**CC(=O)Nc1ccncc1CN**

| conformer | shape | relative energy (kcal/mol) |
| --- | --- | --- |
| 1 | C1-C2-N4-C5 -179°; C2-N4-C5-C6 12°; C9-C10-C11-N12 127°; C10-C11-N12-H22 -62°; hydrogen bond N4-H···N12 2.02 Å | 0.00 |
| 2 | C1-C2-N4-C5 -173°; C2-N4-C5-C6 10°; C9-C10-C11-N12 127°; C10-C11-N12-H22 -61°; hydrogen bond N4-H···N12 2.02 Å | 0.06 |
| 3 | C1-C2-N4-C5 5°; C2-N4-C5-C6 34°; C9-C10-C11-N12 122°; C10-C11-N12-H22 -64°; hydrogen bond N4-H···N12 2.09 Å | 3.53 |
| 4 | C1-C2-N4-C5 -179°; C2-N4-C5-C6 -4°; C9-C10-C11-N12 103°; C10-C11-N12-H22 51° | 5.28 |
| 5 | C1-C2-N4-C5 179°; C2-N4-C5-C6 2°; C9-C10-C11-N12 0°; C10-C11-N12-H22 59° | 5.82 |